Computed geometry (gas phase, Å, at the energy minimum)

28
C13H12N2O
C 0.405 1.542 -2.230
N -0.344 3.709 -1.497
C -1.012 -1.451 3.153
C 0.256 0.084 -1.810
O -1.866 2.062 -1.775
H -0.185 -3.407 3.469
C 0.702 -1.299 0.943
H 1.406 1.949 -2.216
H 2.265 -0.705 -2.092
H 0.895 0.209 -3.926
N -2.585 -1.587 5.209
C -0.989 -0.300 2.364
H -1.072 4.371 -1.302
H -0.107 0.681 0.689
C -0.170 -2.522 2.850
C -1.885 -1.526 4.288
C 0.101 0.472 -3.243
H 1.336 -3.265 1.528
C 1.457 -0.643 -1.370
H 0.584 4.044 -1.667
C -0.711 2.442 -1.831
C -0.137 -0.227 1.273
H -1.631 0.533 2.612
C 1.633 -1.262 -0.192
H 2.549 -1.823 -0.055
H -0.902 0.472 -3.642
H -0.669 -0.115 -1.289
C 0.680 -2.437 1.760

Structure: N#Cc1ccc(/C=C\[C@@H]2C[C@H]2C(N)=O)cc1